Calculated conformers of C[C@@H]1CC[C@H](S)[C@H]1CO (gas phase, atoms numbered as in the SMILES, hydrogens last, ±0.4 kJ/mol):

| conformer | shape | relative energy (kJ/mol) |
| --- | --- | --- |
| 1 | C4-C5-S6-H19 -64°; C5-C7-C8-O9 -76°; C7-C8-O9-H23 52° | 0.00 |
| 2 | C4-C5-S6-H19 -57°; C5-C7-C8-O9 61°; C7-C8-O9-H23 -170° | 2.00 |
| 3 | C4-C5-S6-H19 167°; C5-C7-C8-O9 56°; C7-C8-O9-H23 179° | 2.61 |
| 4 | C4-C5-S6-H19 71°; C5-C7-C8-O9 61°; C7-C8-O9-H23 -176° | 3.33 |
| 5 | C4-C5-S6-H19 166°; C5-C7-C8-O9 56°; C7-C8-O9-H23 71° | 4.08 |